## Bond dissociation enthalpies (computed, isolated molecules, 298.15 K, some bonds left out, ±1.8 kJ/mol)

### NC(F)C(=O)O

bond: radicals formed | bond dissociation enthalpy (kJ/mol)
C-N: amino radical, [NH2] + O=C(O)[CH]F | 369
C-F: N[CH]C(=O)O + fluorine atom, [F] | 405
C-C: N[CH]F + O=[C]O | 370
C-O: NC(F)[C]=O + hydroxyl radical, [OH] | 457
N-H: [NH]C(F)C(=O)O + hydrogen atom, [H] | 444
C-H: N[C](F)C(=O)O + hydrogen atom, [H] | 365
O-H: NC(F)C([O])=O + hydrogen atom, [H] | 467

### NC(N)C(=O)O

C-N: amino radical, [NH2] + N[CH]C(=O)O | 292
C-C: N[CH]N + O=[C]O | 358
C-O: NC(N)[C]=O + hydroxyl radical, [OH] | 459
N-H: [NH]C(N)C(=O)O + hydrogen atom, [H] | 423
C-H: N[C](N)C(=O)O + hydrogen atom, [H] | 322

### NC(S)C(=O)O

C-N: amino radical, [NH2] + O=C(O)[CH]S | 301
C-S: N[CH]C(=O)O + sulfanyl radical, [SH] | 229
C-C: N[CH]S + O=[C]O | 342
C-O: NC(S)[C]=O + hydroxyl radical, [OH] | 459
N-H: [NH]C(S)C(=O)O + hydrogen atom, [H] | 425
C-H: N[C](S)C(=O)O + hydrogen atom, [H] | 329
S-H: NC([S])C(=O)O + hydrogen atom, [H] | 370

### NNC(F)C(=O)O

N-N: amino radical, [NH2] + [NH]C(F)C(=O)O | 290
C-N: [NH]N + O=C(O)[CH]F | 284
C-F: NN[CH]C(=O)O + fluorine atom, [F] | 406
C-C: NN[CH]F + O=[C]O | 365
C-O: NNC(F)[C]=O + hydroxyl radical, [OH] | 457
N-H: [NH]NC(F)C(=O)O + hydrogen atom, [H] | 356
N-H: N[N]C(F)C(=O)O + hydrogen atom, [H] | 347
C-H: NN[C](F)C(=O)O + hydrogen atom, [H] | 369

### O=C(O)C(NF)C(F)F

C-O: O=[C]C(NF)C(F)F + hydroxyl radical, [OH] | 462
C-N: O=C(O)[CH]C(F)F + [NH]F | 295
F-N: [NH]C(C(=O)O)C(F)F + fluorine atom, [F] | 286
C-C: O=C(O)[CH]NF + F[CH]F | 324
C-F: O=C(O)C([CH]F)NF + fluorine atom, [F] | 502
O-H: [O]C(=O)C(NF)C(F)F + hydrogen atom, [H] | 469
C-H: O=C(O)[C](NF)C(F)F + hydrogen atom, [H] | 369
N-H: O=C(O)C([N]F)C(F)F + hydrogen atom, [H] | 376
C-H: O=C(O)C(NF)[C](F)F + hydrogen atom, [H] | 430

### O=C(O)C(NS)B(O)O

C-O: O=[C]C(NS)B(O)O + hydroxyl radical, [OH] | 463
C-C: O=[C]O + OB(O)[CH]NS | 329
C-N: O=C(O)[CH]B(O)O + [NH]S | 260
N-S: [NH]C(B(O)O)C(=O)O + sulfanyl radical, [SH] | 254
C-B: O=C(O)[CH]NS + O[B]O | 369
B-O: O=C(O)C([B]O)NS + hydroxyl radical, [OH] | 645
O-H: [O]C(=O)C(NS)B(O)O + hydrogen atom, [H] | 467
C-H: O=C(O)[C](NS)B(O)O + hydrogen atom, [H] | 340
N-H: O=C(O)C([N]S)B(O)O + hydrogen atom, [H] | 353
S-H: O=C(O)C(N[S])B(O)O + hydrogen atom, [H] | 302
O-H: [O]B(O)C(NS)C(=O)O + hydrogen atom, [H] | 500

### BrC1C=COC1

C-Br: bromine atom, [Br] + [CH]1C=COC1 | 230
C-H: Br[C]1C=COC1 + hydrogen atom, [H] | 360
C-H: BrC1[C]=COC1 + hydrogen atom, [H] | 502
C-H: BrC1C=[C]OC1 + hydrogen atom, [H] | 488

### C#CC1C=COC1

C-C: [C]#C + [CH]1C=COC1 | 443
C-H: [C]#CC1C=COC1 + hydrogen atom, [H] | 556
C-H: C#C[C]1C=COC1 + hydrogen atom, [H] | 308
C-H: C#CC1[C]=COC1 + hydrogen atom, [H] | 500
C-H: C#CC1C=[C]OC1 + hydrogen atom, [H] | 487
C-H: C#CC1[CH]OC=C1 + hydrogen atom, [H] | 397